Computed geometry and vibrations (gas phase, Å, at the energy minimum)

CS(=O)(=O)[C@H](C#N)[C@]1(N)C[C@H](CCO)Cc2cnncc21, C13H18N4O3S:

39
CS(=O)(=O)[C@H](C#N)[C@]1(N)C[C@H](CCO)Cc2cnncc21 C13H18N4O3S
C 1.681 2.578 -3.170
S 1.589 1.524 -1.760
O 2.221 2.189 -0.662
O 1.995 0.205 -2.136
C -0.209 1.460 -1.464
C -0.642 2.751 -0.939
N -0.993 3.766 -0.509
C -0.685 0.297 -0.538
N -2.142 0.464 -0.474
C 0.009 0.386 0.830
C -0.118 -0.909 1.621
C 0.411 -0.776 3.045
C -0.324 0.248 3.884
O -1.712 -0.064 3.837
C 0.641 -1.992 0.864
C 0.162 -2.096 -0.553
C 0.286 -3.283 -1.284
N -0.143 -3.459 -2.525
N -0.769 -2.451 -3.141
C -0.915 -1.301 -2.500
C -0.445 -1.044 -1.207
H 2.744 2.681 -3.379
H 1.174 2.107 -4.007
H 1.250 3.545 -2.922
H -0.663 1.320 -2.445
H -2.383 1.238 0.136
H -2.565 -0.369 -0.086
H 1.071 0.609 0.710
H -0.432 1.229 1.366
H -1.172 -1.195 1.682
H 1.471 -0.505 3.019
H 0.338 -1.748 3.537
H -0.147 1.258 3.505
H 0.046 0.208 4.912
H -2.178 0.535 4.423
H 1.709 -1.748 0.865
H 0.536 -2.961 1.356
H 0.760 -4.149 -0.838
H -1.459 -0.547 -3.055

Harmonic vibrations (cm^-1): 23, 28, 51, 56, 59, 83, 120, 129, 137, 172, 182, 200, 216, 230, 243, 259, 276, 287, 299, 308, 330, 353, 373, 383, 401, 409, 446, 463, 472, 488, 539, 552, 573, 589, 648, 677, 750, 772, 782, 792, 833, 850, 871, 880, 905, 921, 940, 952, 962, 974, 980, 1016, 1019, 1036, 1050, 1092, 1110, 1122, 1130, 1164, 1180, 1187, 1192, 1199, 1218, 1235, 1245, 1254, 1277, 1284, 1300, 1315, 1326, 1335, 1356, 1362, 1385, 1388, 1392, 1407, 1427, 1457, 1461, 1462, 1474, 1484, 1486, 1495, 1538, 1616, 1620, 1657, 2291, 3014, 3016, 3027, 3039, 3047, 3055, 3059, 3075, 3081, 3092, 3094, 3166, 3171, 3176, 3177, 3485, 3579, 3856
Zero-point energy: 196.5 kcal/mol
Entropy at 298.15 K (vibrations below 60 cm^-1 counted as 60): 620.0 J/(mol K)
Rotational constants (GHz): 0.330, 0.281, 0.196

CS(=O)(=O)[C@H](C#N)[C@]1(N)C[C@@H](CCO)Cc2cnncc21, C13H18N4O3S:

39
CS(=O)(=O)[C@H](C#N)[C@]1(N)C[C@@H](CCO)Cc2cnncc21 C13H18N4O3S
C -2.532 1.662 -2.991
S -1.160 1.770 -1.889
O -0.011 1.227 -2.553
O -1.111 3.095 -1.346
C -1.572 0.609 -0.538
C -3.004 0.679 -0.270
N -4.152 0.726 -0.138
C -0.724 0.850 0.756
N -1.262 2.035 1.408
C 0.773 0.942 0.431
C 1.361 -0.359 -0.111
C 2.787 -0.122 -0.603
C 3.383 -1.246 -1.422
O 3.578 -2.385 -0.589
C 1.265 -1.426 0.977
C -0.045 -1.398 1.715
C -0.389 -2.455 2.569
N -1.490 -2.511 3.303
N -2.354 -1.493 3.256
C -2.094 -0.463 2.461
C -0.953 -0.357 1.653
H -3.418 2.072 -2.519
H -2.676 0.625 -3.283
H -2.233 2.258 -3.850
H -1.344 -0.373 -0.953
H -0.815 2.161 2.308
H -1.078 2.857 0.845
H 0.955 1.768 -0.255
H 1.276 1.194 1.371
H 0.773 -0.675 -0.978
H 3.442 0.085 0.248
H 2.784 0.768 -1.236
H 4.337 -0.918 -1.842
H 2.713 -1.490 -2.253
H 4.042 -3.053 -1.096
H 1.442 -2.419 0.571
H 2.066 -1.259 1.705
H 0.269 -3.310 2.665
H -2.831 0.328 2.474

Harmonic vibrations (cm^-1): 24, 51, 56, 62, 74, 88, 120, 140, 167, 170, 186, 193, 215, 244, 253, 268, 272, 294, 302, 325, 337, 355, 365, 385, 411, 421, 439, 465, 475, 484, 524, 549, 559, 596, 649, 666, 747, 762, 783, 802, 839, 859, 883, 888, 894, 922, 942, 951, 973, 977, 980, 1009, 1013, 1020, 1079, 1100, 1111, 1128, 1141, 1153, 1174, 1179, 1187, 1202, 1209, 1230, 1249, 1259, 1269, 1289, 1310, 1318, 1322, 1327, 1358, 1358, 1373, 1384, 1387, 1403, 1421, 1456, 1459, 1460, 1474, 1475, 1478, 1503, 1528, 1608, 1612, 1658, 2293, 3005, 3016, 3021, 3024, 3037, 3053, 3063, 3079, 3089, 3103, 3112, 3166, 3170, 3190, 3210, 3495, 3586, 3856
Zero-point energy: 196.8 kcal/mol
Entropy at 298.15 K (vibrations below 60 cm^-1 counted as 60): 614.2 J/(mol K)
Rotational constants (GHz): 0.328, 0.285, 0.175

CS(=O)(=O)[C@H](C#N)[C@@]1(N)C[C@H](CCO)Cc2cnncc21, C13H18N4O3S:

39
CS(=O)(=O)[C@H](C#N)[C@@]1(N)C[C@H](CCO)Cc2cnncc21 C13H18N4O3S
C -1.910 2.689 2.495
S -0.679 1.480 2.136
O -1.226 0.184 2.399
O 0.553 1.876 2.754
C -0.451 1.669 0.342
C -1.695 1.284 -0.314
N -2.705 1.013 -0.808
C 0.840 0.961 -0.203
N 1.941 1.848 0.170
C 1.019 -0.476 0.303
C -0.007 -1.460 -0.255
C 0.146 -2.851 0.351
C -0.309 -2.942 1.791
O -0.134 -4.295 2.196
C 0.153 -1.527 -1.772
C 0.371 -0.187 -2.416
C 0.261 -0.034 -3.805
N 0.463 1.097 -4.463
N 0.806 2.195 -3.781
C 0.924 2.119 -2.462
C 0.718 0.952 -1.715
H -1.525 3.676 2.254
H -2.091 2.602 3.564
H -2.812 2.455 1.937
H -0.290 2.737 0.183
H 2.799 1.501 -0.239
H 2.055 1.848 1.178
H 1.028 -0.483 1.392
H 2.016 -0.793 -0.023
H -1.012 -1.100 -0.023
H 1.190 -3.170 0.285
H -0.439 -3.566 -0.231
H 0.270 -2.272 2.430
H -1.358 -2.643 1.867
H -0.415 -4.374 3.109
H -0.713 -2.011 -2.226
H 1.018 -2.158 -2.006
H -0.012 -0.879 -4.424
H 1.214 3.037 -1.970

Harmonic vibrations (cm^-1): 42, 50, 63, 64, 82, 83, 100, 126, 156, 165, 173, 187, 207, 240, 260, 263, 270, 280, 293, 310, 323, 351, 359, 393, 408, 430, 448, 471, 480, 506, 510, 543, 555, 594, 632, 674, 754, 756, 779, 798, 798, 859, 877, 889, 909, 925, 946, 974, 975, 981, 1000, 1015, 1027, 1035, 1072, 1092, 1103, 1119, 1135, 1163, 1180, 1183, 1193, 1211, 1228, 1238, 1248, 1257, 1272, 1284, 1296, 1315, 1323, 1328, 1347, 1356, 1373, 1382, 1387, 1398, 1422, 1459, 1463, 1470, 1472, 1478, 1498, 1499, 1528, 1611, 1616, 1658, 2289, 3011, 3015, 3018, 3028, 3053, 3057, 3060, 3067, 3077, 3084, 3109, 3166, 3172, 3178, 3196, 3489, 3579, 3857
Zero-point energy: 196.6 kcal/mol
Entropy at 298.15 K (vibrations below 60 cm^-1 counted as 60): 618.1 J/(mol K)
Rotational constants (GHz): 0.364, 0.262, 0.187

CS(=O)(=O)[C@H](C#N)c1nsc(/N=C/c2ccccc2)n1, C12H10N4O2S2:

30
CS(=O)(=O)[C@H](C#N)c1nsc(/N=C/c2ccccc2)n1 C12H10N4O2S2
C -2.920 1.877 1.486
S -4.120 1.636 0.219
O -3.743 2.390 -0.935
O -5.426 1.756 0.785
C -3.933 -0.124 -0.252
C -3.922 -0.962 0.940
N -3.887 -1.601 1.903
C -2.732 -0.333 -1.123
N -2.904 -0.584 -2.399
S -1.406 -0.688 -3.075
C -0.621 -0.411 -1.576
N 0.757 -0.374 -1.498
C 1.277 -0.665 -0.360
C 2.715 -0.612 -0.134
C 3.214 -0.993 1.112
C 4.581 -0.955 1.359
C 5.451 -0.534 0.360
C 4.956 -0.150 -0.886
C 3.595 -0.189 -1.137
N -1.482 -0.225 -0.599
H -3.197 1.284 2.352
H -1.945 1.595 1.098
H -2.963 2.939 1.714
H -4.835 -0.309 -0.836
H 0.650 -0.969 0.480
H 2.529 -1.320 1.884
H 4.965 -1.255 2.324
H 6.514 -0.503 0.550
H 5.637 0.177 -1.659
H 3.193 0.103 -2.096

Harmonic vibrations (cm^-1): 20, 26, 38, 58, 62, 77, 100, 120, 136, 176, 194, 233, 253, 262, 276, 292, 326, 346, 353, 410, 436, 449, 463, 472, 503, 541, 573, 624, 638, 666, 689, 702, 737, 770, 772, 813, 827, 863, 868, 904, 945, 969, 988, 996, 998, 1014, 1017, 1021, 1046, 1050, 1102, 1160, 1176, 1189, 1201, 1222, 1264, 1277, 1335, 1354, 1355, 1365, 1397, 1400, 1453, 1460, 1468, 1488, 1521, 1534, 1623, 1650, 1659, 2296, 3062, 3078, 3097, 3171, 3178, 3184, 3189, 3200, 3210, 3215
Zero-point energy: 132.4 kcal/mol
Entropy at 298.15 K (vibrations below 60 cm^-1 counted as 60): 587.9 J/(mol K)
Rotational constants (GHz): 0.553, 0.132, 0.121